Tautomeric equilibria (calculated, isolated molecules, 298.15 K, ±1.5 kJ/mol):

tautomer A	tautomer B	ΔH (A to B) (kJ/mol)	ΔG (A to B) (kJ/mol)
NCC=C(O)NO	NCCC(=O)NO	-85	-85
NCCC(O)=NO	NCCC(=O)NO	-20	-16
NCCC(O)N=O	NCCC(=O)NO	-113	-112
ONC(O)=CB(O)O	O=C(CB(O)O)NO	-58	-60
ON=C(O)CB(O)O	O=C(CB(O)O)NO	-1	0
O=NC(O)CB(O)O	O=C(CB(O)O)NO	-104	-105
O=NC(O)CC(F)F	O=C(CC(F)F)NO	-101	-101
ON=C(O)CC(F)F	O=C(CC(F)F)NO	-7	-7
ONC(O)=CC(F)F	O=C(CC(F)F)NO	-87	-88
O=NC(O)CC1CC1	O=C(CC1CC1)NO	-101	-102
ON=C(O)CC1CC1	O=C(CC1CC1)NO	-5	-4
ONC(O)=CC1CC1	O=C(CC1CC1)NO	-89	-90
O=NC(O)CCCO	O=C(CCCO)NO	-107	-107
OCCC=C(O)NO	O=C(CCCO)NO	-87	-86
OCCCC(O)=NO	O=C(CCCO)NO	-8	-7
ON=C(O)CCc1ccccc1	O=C(CCc1ccccc1)NO	-12	-11
ONC(O)=CCc1ccccc1	O=C(CCc1ccccc1)NO	-100	-98
O=NC(O)CCc1ccccc1	O=C(CCc1ccccc1)NO	-105	-104
ONC(O)=CF	O=C(CF)NO	-105	-105
O=NC(O)CF	O=C(CF)NO	-107	-107
ON=C(O)CF	O=C(CF)NO	-14	-14
O=NC(O)C=[N+]([O-])O	O=C(C[N+](=O)[O-])NO	-150	-151
O=C(C=[N+]([O-])O)NO	O=C(C[N+](=O)[O-])NO	-27	-28
O=[N+]([O-])C=C(O)NO	O=C(C[N+](=O)[O-])NO	-35	-40
O=NC(O)C[N+](=O)[O-]	O=C(C[N+](=O)[O-])NO	-98	-100